# Deprotonation enthalpies, calculated (gas phase, 298.15 K, machine-learned potential, ±0.5 kcal/mol)

## NC(=O)c1nc(C2CC2)c[nH]1

ion formed: atom; deprotonation enthalpy (kcal/mol)
- NC(=O)c1nc(C2CC2)c[n-]1: N; 343.3
- [NH-]C(=O)c1nc(C2CC2)c[nH]1: N; 355.3

## NC(=O)c1nc(C=O)c[nH]1

- NC(=O)c1nc(C=O)c[n-]1: N; 330.8
- [NH-]C(=O)c1nc(C=O)c[nH]1: N; 347.9

## NC(=O)c1nc(CO)c[nH]1

- NC(=O)c1nc(CO)c[n-]1: N; 337.3
- [NH-]C(=O)c1nc(CO)c[nH]1: N; 352.0
- NC(=O)c1nc(C[O-])c[nH]1: O; 369.0